Electron affinities of radicals, calculated (isolated molecules, 298.15 K, ±0.02 eV):

radical,anion,electron affinity (eV)
CC(C)C=C[CH]C#N,CC(C)C=C[CH-]C#N,1.705
CC(C)C=CC[O],CC(C)C=CC[O-],1.953